## Computed deprotonation enthalpies (gas phase, 298.15 K, ±0.4 kcal/mol)

### CCOC(=O)C(N)Cl

| ion formed | atom | deprotonation enthalpy (kcal/mol) |
| --- | --- | --- |
| CCOC(=O)[C-](N)Cl | C | 368.1 |

### NC(=O)C[SiH3]

| ion formed | atom | deprotonation enthalpy (kcal/mol) |
| --- | --- | --- |
| NC(=O)[CH-][SiH3] | C | 359.5 |